**Reaction thermochemistry (calculated, isolated molecules, 298.15 K, ±0.02 to 0.04 eV)**

reaction: type, heat of reaction (eV)
C=CCC(=O)Br + Cl -> C=CCC(=O)Cl + Br: exchange of bromine for chlorine, 0.044
C=CCC(=O)Br + O -> CC(O)CC(=O)Br: addition of water to the C=C bond, -0.580
C=CCC(=O)Br + Cl -> CC(Cl)CC(=O)Br: addition of hydrogen chloride to the C=C bond, -0.748
C=CCC(=O)Br + Br -> CC(Br)CC(=O)Br: addition of hydrogen bromide to the C=C bond, -0.826
Nc1ccc(O)o1 + O[N+](=O)[O-] -> Nc1oc(O)cc1[N+](=O)[O-] + O: nitration of the aromatic ring with nitric acid, -1.487
Nc1ccc(O)o1 + ClCl -> Nc1oc(O)cc1Cl + Cl: chlorination of the aromatic ring, -1.187
Nc1ccc(O)o1 + O[N+](=O)[O-] -> Nc1cc([N+](=O)[O-])c(O)o1 + O: nitration of the aromatic ring with nitric acid, -1.550
Nc1ccc(O)o1 + ClCl -> Nc1cc(Cl)c(O)o1 + Cl: chlorination of the aromatic ring, -1.143
COc1ccc(C=C(C2CC2)S(C)=O)cc1 + O[N+](=O)[O-] -> COc1ccc(C=C(C2CC2)S(C)=O)c([N+](=O)[O-])c1 + O: nitration of the aromatic ring with nitric acid, -1.200
COc1ccc(C=C(C2CC2)S(C)=O)cc1 + C -> C=C(C1CC1)S(C)=O + COc1ccc(C)cc1: exchange of groups with methane, 0.343
COc1ccc(C=C(C2CC2)S(C)=O)cc1 + ClCl -> COc1ccc(C=C(C2CC2)S(C)=O)c(Cl)c1 + Cl: chlorination of the aromatic ring, -1.243
COc1ccc(C=C(C2CC2)S(C)=O)cc1 + C -> CC1CC1 + COc1ccc(C=CS(C)=O)cc1: exchange of groups with methane, 0.260
CC(=O)NCN=CCN + ClCl -> CC(=O)NC(Cl)N=CCN + Cl: chlorination of a saturated carbon, -1.364
CC(=O)NCN=CCN + [H][H] -> CC(=O)NCNCCN: hydrogenation of the C=N bond, -0.995
CC(=O)NCN=CCN + ClCl -> CC(=O)NCN=CC(N)Cl + Cl: chlorination of a saturated carbon, -1.479
CC(=O)NCN=CCN + C -> CC + NCC=NCNC=O: exchange of groups with methane, 0.354
CC(=O)c1cccc2cc(S)[nH]c12 + C -> CC + O=Cc1cccc2cc(S)[nH]c12: exchange of groups with methane, 0.391
CC(=O)c1cccc2cc(S)[nH]c12 + [H][H] -> CC(O)c1cccc2cc(S)[nH]c12: hydrogenation of the C=O bond, -0.415
CC(=O)c1cccc2cc(S)[nH]c12 + CO -> COC(C)(O)c1cccc2cc(S)[nH]c12: addition of methanol to the carbonyl group, -0.178
CC(=O)c1cccc2cc(S)[nH]c12 + CN -> CN=C(C)c1cccc2cc(S)[nH]c12 + O: imine formation with methylamine, -0.012
Cc1cccc(N=Cc2ccc(C=NO)cc2)c1 + C -> C=Nc1cccc(C)c1 + Cc1ccc(C=NO)cc1: exchange of groups with methane, 0.491
Cc1cccc(N=Cc2ccc(C=NO)cc2)c1 + C -> C=NO + Cc1ccc(C=Nc2cccc(C)c2)cc1: exchange of groups with methane, 0.362
Cc1cccc(N=Cc2ccc(C=NO)cc2)c1 + ClCl -> Cc1cccc(N=Cc2ccc(C=NO)cc2)c1Cl + Cl: chlorination of the aromatic ring, -1.218
Cc1cccc(N=Cc2ccc(C=NO)cc2)c1 + [H][H] -> Cc1cccc(N=Cc2ccc(CNO)cc2)c1: hydrogenation of the C=N bond, -0.503
COC=CC(F)(F)F + Cl -> COCC(Cl)C(F)(F)F: addition of hydrogen chloride to the C=C bond, -0.280
COC=CC(F)(F)F + Br -> COC(Br)CC(F)(F)F: addition of hydrogen bromide to the C=C bond, -0.716
COC=CC(F)(F)F + BrBr -> COC(Br)C(Br)C(F)(F)F: addition of bromine to the C=C bond, -0.879
COC=CC(F)(F)F + O -> COC(O)CC(F)(F)F: addition of water to the C=C bond, -0.626
CC(O)C=CC(=O)c1ccccc1 + ClCl -> CC(O)(Cl)C=CC(=O)c1ccccc1 + Cl: chlorination of a saturated carbon, -1.447
CC(O)C=CC(=O)c1ccccc1 + O -> CC(O)CC(O)C(=O)c1ccccc1: addition of water to the C=C bond, -0.494
CC(O)C=CC(=O)c1ccccc1 + ClCl -> CC(O)C=CC(=O)c1ccc(Cl)cc1 + Cl: chlorination of the aromatic ring, -1.266
CC(O)C=CC(=O)c1ccccc1 + C=CC=C -> CC(O)C1CC=CCC1C(=O)c1ccccc1: Diels-Alder reaction with 1,3-butadiene, -1.632
CN(C)C(CC(=O)O)C(=O)NCS + CO -> COC(=O)CC(C(=O)NCS)N(C)C + O: esterification with methanol, -0.186
CN(C)C(CC(=O)O)C(=O)NCS + C -> CC(=O)NCS + CN(C)CCC(=O)O: exchange of groups with methane, 0.145
CN(C)C(CC(=O)O)C(=O)NCS + ClCl -> CN(C)C(Cl)(CC(=O)O)C(=O)NCS + Cl: chlorination of a saturated carbon, -1.277
CN(C)C(CC(=O)O)C(=O)NCS + CN -> CNC(=O)CC(C(=O)NCS)N(C)C + O: condensation of the acid with methylamine, -0.404
CC(C)(C)C1CCCC(C#N)O1 + C -> CC + CC(C)C1CCCC(C#N)O1: exchange of groups with methane, 0.208
CC(C)(C)C1CCCC(C#N)O1 + ClCl -> CC(C)(CCl)C1CCCC(C#N)O1 + Cl: chlorination of a saturated carbon, -1.211
CC(C)(C)C1CCCC(C#N)O1 + ClCl -> CC(C)(C)C1CCC(Cl)C(C#N)O1 + Cl: chlorination of a saturated carbon, -1.265
CC(C)(C)C1CCCC(C#N)O1 + O -> CC(C)(C)C1CCCC(C(N)=O)O1: addition of water to the C≡N bond, -0.945
NCC(C=O)CC1CO1 + NO -> NCC(C=NO)CC1CO1 + O: oxime formation, -0.462
NCC(C=O)CC1CO1 + OO -> NCC(CC1CO1)C(=O)O + O: oxidation of the C(=O)-H group with hydrogen peroxide, -3.803
NCC(C=O)CC1CO1 + ClCl -> NCC(C=O)CC1(Cl)CO1 + Cl: chlorination of a saturated carbon, -1.385
NCC(C=O)CC1CO1 + C#N -> N#CC(O)C(CN)CC1CO1: addition of hydrogen cyanide to the carbonyl group, -0.776
COC(=O)C(=O)C1(C#N)SC1(O)P(C)C + ClCl -> COC(=O)C(=O)C1(C#N)SC1(O)P(C)CCl + Cl: chlorination of a saturated carbon, -1.135
COC(=O)C(=O)C1(C#N)SC1(O)P(C)C + O -> COC(=O)C(=O)C1(C(N)=O)SC1(O)P(C)C: addition of water to the C≡N bond, -1.156
COC(=O)C(=O)C1(C#N)SC1(O)P(C)C + ClCl -> CP(C)C1(O)SC1(C#N)C(=O)C(=O)OCCl + Cl: chlorination of a saturated carbon, -1.115
COC(=O)C(=O)C1(C#N)SC1(O)P(C)C + C -> CC(=O)C1(C#N)SC1(O)P(C)C + COC=O: exchange of groups with methane, -0.176